Calculated effects of one substituent (gas phase, 298.15 K, machine-learned potential, ±0.5 kcal/mol):

**Bond dissociation enthalpy**

substituent: molecule | product | bond dissociation enthalpy (kcal/mol)
- methylthio: methylthiobenzene, CSc1ccccc1 | CSc1c[c]ccc1 + [H] | 111.5
- propargyl: propargylbenzene, C#CCc1ccccc1 | C#CCc1c[c]ccc1 + [H] | 112.0
- trimethylsilyl: trimethylsilylbenzene, C[Si](C)(C)c1ccccc1 | C[Si](C)(C)c1c[c]ccc1 + [H] | 112.1
- tert-butyl: tert-butylbenzene, CC(C)(C)c1ccccc1 | CC(C)(C)c1c[c]ccc1 + [H] | 112.3
- 2-thienyl: (2-thienyl)benzene, c1ccc(-c2cccs2)cc1 | [c]1cccc(-c2cccs2)c1 + [H] | 112.3
- isopropyl: isopropylbenzene, CC(C)c1ccccc1 | CC(C)c1c[c]ccc1 + [H] | 112.3
- methoxy: anisole, COc1ccccc1 | COc1c[c]ccc1 + [H] | 112.4
- silyl: silylbenzene, [SiH3]c1ccccc1 | [SiH3]c1c[c]ccc1 + [H] | 112.4
- amino: aniline, Nc1ccccc1 | Nc1c[c]ccc1 + [H] | 112.4
- cyclopropyl: cyclopropylbenzene, c1ccc(C2CC2)cc1 | [c]1cccc(C2CC2)c1 + [H] | 112.4
- benzyl: benzylbenzene, c1ccc(Cc2ccccc2)cc1 | [c]1cccc(Cc2ccccc2)c1 + [H] | 112.4
- dihydroxyboryl: dihydroxyborylbenzene, OB(O)c1ccccc1 | OB(O)c1c[c]ccc1 + [H] | 112.4
- ethyl: ethylbenzene, CCc1ccccc1 | CCc1c[c]ccc1 + [H] | 112.4
- 4-methoxyphenyl: (4-methoxyphenyl)benzene, COc1ccc(-c2ccccc2)cc1 | COc1ccc(-c2c[c]ccc2)cc1 + [H] | 112.5
- methoxymethyl: methoxymethylbenzene, COCc1ccccc1 | COCc1c[c]ccc1 + [H] | 112.5
- allyl: allylbenzene, C=CCc1ccccc1 | C=CCc1c[c]ccc1 + [H] | 112.5
- phenoxy: phenoxybenzene, c1ccc(Oc2ccccc2)cc1 | [c]1cccc(Oc2ccccc2)c1 + [H] | 112.5
- mercapto: thiophenol, Sc1ccccc1 | Sc1c[c]ccc1 + [H] | 112.6
- H: benzene, c1ccccc1 | [c]1ccccc1 + [H] | 112.6
- phenyl: biphenyl, c1ccc(-c2ccccc2)cc1 | [c]1cccc(-c2ccccc2)c1 + [H] | 112.6
- 2-oxopropyl: (2-oxopropyl)benzene, CC(=O)Cc1ccccc1 | CC(=O)Cc1c[c]ccc1 + [H] | 112.6
- hydroxy: phenol, Oc1ccccc1 | Oc1c[c]ccc1 + [H] | 112.6
- oxiranyl: oxiranylbenzene, c1ccc(C2CO2)cc1 | [c]1cccc(C2CO2)c1 + [H] | 112.6
- methylsulfinyl: methylsulfinylbenzene, CS(=O)c1ccccc1 | CS(=O)c1c[c]ccc1 + [H] | 112.7
- 2-furyl: (2-furyl)benzene, c1ccc(-c2ccco2)cc1 | [c]1cccc(-c2ccco2)c1 + [H] | 112.7
- propynyl: propynylbenzene, CC#Cc1ccccc1 | CC#Cc1c[c]ccc1 + [H] | 112.7
- acetyl: acetophenone, CC(=O)c1ccccc1 | CC(=O)c1c[c]ccc1 + [H] | 112.7
- 4-(trifluoromethyl)phenyl: (4-(trifluoromethyl)phenyl)benzene, FC(F)(F)c1ccc(-c2ccccc2)cc1 | FC(F)(F)c1ccc(-c2c[c]ccc2)cc1 + [H] | 112.8
- chloromethyl: chloromethylbenzene, ClCc1ccccc1 | ClCc1c[c]ccc1 + [H] | 112.8
- ethynyl: ethynylbenzene, C#Cc1ccccc1 | C#Cc1c[c]ccc1 + [H] | 112.9
- formyl: benzaldehyde, O=Cc1ccccc1 | O=Cc1c[c]ccc1 + [H] | 112.9
- 4-nitrophenyl: (4-nitrophenyl)benzene, O=[N+]([O-])c1ccc(-c2ccccc2)cc1 | O=[N+]([O-])c1ccc(-c2c[c]ccc2)cc1 + [H] | 112.9
- fluoro: fluorobenzene, Fc1ccccc1 | Fc1c[c]ccc1 + [H] | 112.9
- difluoromethyl: difluoromethylbenzene, FC(F)c1ccccc1 | FC(F)c1c[c]ccc1 + [H] | 113.0
- carboxy: benzoic acid, O=C(O)c1ccccc1 | O=C(O)c1c[c]ccc1 + [H] | 113.0
- trifluoromethoxy: trifluoromethoxybenzene, FC(F)(F)Oc1ccccc1 | FC(F)(F)Oc1c[c]ccc1 + [H] | 113.1
- methylsulfonyl: methylsulfonylbenzene, CS(=O)(=O)c1ccccc1 | CS(=O)(=O)c1c[c]ccc1 + [H] | 113.2
- trifluoromethyl: trifluoromethylbenzene, FC(F)(F)c1ccccc1 | FC(F)(F)c1c[c]ccc1 + [H] | 113.3
- cyano: benzonitrile, N#Cc1ccccc1 | N#Cc1c[c]ccc1 + [H] | 113.4
- nitro: nitrobenzene, O=[N+]([O-])c1ccccc1 | O=[N+]([O-])c1c[c]ccc1 + [H] | 113.5

**Deprotonation enthalpy**

substituent: molecule | product | deprotonation enthalpy (kcal/mol)
- nitro: C=CCSC[N+](=O)[O-] | C=CCS[CH-][N+](=O)[O-] | 345.3
- formyl: C=CCSCC=O | C=CCS[CH-]C=O | 352.3
- methylsulfonyl: C=CCSCS(C)(=O)=O | C=CCS[CH-]S(C)(=O)=O | 354.0
- carboxy: C=CCSCC(=O)O | C=CCS[CH-]C(=O)O | 354.2
- acetyl: C=CCSCC(C)=O | C=CCS[CH-]C(C)=O | 354.9
- cyano: C=CCSCC#N | C=CCS[CH-]C#N | 355.9
- methoxycarbonyl: C=CCSCC(=O)OC | C=CCS[CH-]C(=O)OC | 359.5
- carbamoyl: C=CCSCC(N)=O | C=CCS[CH-]C(N)=O | 360.9

**Proton affinity**

substituent: molecule | product | proton affinity (kcal/mol)
- nitro: CNC[N+](=O)[O-] | C[NH2+]C[N+](=O)[O-] | 201.5
- cyano: CNCC#N | C[NH2+]CC#N | 205.4
- fluoro: CNCF | C[NH2+]CF | 207.0
- bromo: CNCBr | C[NH2+]CBr | 207.9
- chloro: CNCCl | C[NH2+]CCl | 208.4
- trifluoromethyl: CNCC(F)(F)F | C[NH2+]CC(F)(F)F | 210.8
- methylsulfonyl: CNCS(C)(=O)=O | C[NH2+]CS(C)(=O)=O | 213.3
- mercapto: CNCS | C[NH2+]CS | 217.0
- hydroxy: CNCO | C[NH2+]CO | 217.9
- acetoxy: CNCOC(C)=O | C[NH2+]COC(C)=O | 218.7
- ethynyl: C#CCNC | C#CC[NH2+]C | 219.3
- formyl: CNCC=O | C[NH2+]CC=O | 219.6
- carboxy: CNCC(=O)O | C[NH2+]CC(=O)O | 219.9
- methoxy: CNCOC | C[NH2+]COC | 220.1
- methylthio: CNCSC | C[NH2+]CSC | 220.9
- H: dimethylamine, CNC | C[NH2+]C | 222.1
- methoxycarbonyl: CNCC(=O)OC | C[NH2+]CC(=O)OC | 223.2
- vinyl: C=CCNC | C=CC[NH2+]C | 224.2
- acetyl: CNCC(C)=O | C[NH2+]CC(C)=O | 224.4
- carbamoyl: CNCC(N)=O | C[NH2+]CC(N)=O | 224.5
- methyl: CCNC | CC[NH2+]C | 225.0
- dimethylamino: CNCN(C)C | C[NH2+]CN(C)C | 226.1
- ethyl: CCCNC | CCC[NH2+]C | 226.2
- amino: CNCN | C[NH2+]CN | 226.5
- hydroxymethyl: CNCCO | C[NH2+]CCO | 226.9
- isopropyl: CNCC(C)C | C[NH2+]CC(C)C | 227.2
- cyclopropyl: CNCC1CC1 | C[NH2+]CC1CC1 | 227.2
- phenyl: CNCc1ccccc1 | C[NH2+]Cc1ccccc1 | 227.3
- tert-butyl: CNCC(C)(C)C | C[NH2+]CC(C)(C)C | 228.2
- acetamido: CNCNC(C)=O | C[NH2+]CNC(C)=O | 228.4
- benzyl: CNCCc1ccccc1 | C[NH2+]CCc1ccccc1 | 229.5
- aminomethyl: CNCCN | C[NH2+]CCN | 232.7